# Bond dissociation enthalpies, calculated (gas phase, 298.15 K, ±2 kJ/mol)

## FCc1cccc(Cl)c1

| bond | radicals formed | bond dissociation enthalpy (kJ/mol) |
| --- | --- | --- |
| C-H | F[CH]c1cccc(Cl)c1 + [H] (hydrogen atom) | 365 |
| C-Cl | FCc1c[c]ccc1 + [Cl] (chlorine atom) | 405 |
| C-F | [F] (fluorine atom) + [CH2]c1cccc(Cl)c1 | 413 |
| C-C | [CH2]F + Clc1c[c]ccc1 | 432 |
| C-H | FCc1c[c]cc(Cl)c1 + [H] (hydrogen atom) | 472 |
| C-H | FCc1[c]ccc(Cl)c1 + [H] (hydrogen atom) | 474 |
| C-H | FCc1[c]c(Cl)ccc1 + [H] (hydrogen atom) | 479 |
| C-H | FCc1cc[c]c(Cl)c1 + [H] (hydrogen atom) | 480 |

## O=C(O)COc1cccc(C(F)(F)F)c1

| bond | radicals formed | bond dissociation enthalpy (kJ/mol) |
| --- | --- | --- |
| C-O | [CH2]C(=O)O + [O]c1cccc(C(F)(F)F)c1 | 255 |
| C-C | O=[C]O + [CH2]Oc1cccc(C(F)(F)F)c1 | 365 |
| C-H | O=C(O)[CH]Oc1cccc(C(F)(F)F)c1 + [H] (hydrogen atom) | 375 |
| C-O | [O]CC(=O)O + FC(F)(F)c1c[c]ccc1 | 428 |
| C-O | O=[C]COc1cccc(C(F)(F)F)c1 + [OH] (hydroxyl radical) | 455 |
| C-C | O=C(O)COc1c[c]ccc1 + F[C](F)F | 463 |
| O-H | [O]C(=O)COc1cccc(C(F)(F)F)c1 + [H] (hydrogen atom) | 466 |
| C-H | O=C(O)COc1[c]ccc(C(F)(F)F)c1 + [H] (hydrogen atom) | 472 |
| C-H | O=C(O)COc1c[c]cc(C(F)(F)F)c1 + [H] (hydrogen atom) | 474 |
| C-H | O=C(O)COc1[c]c(C(F)(F)F)ccc1 + [H] (hydrogen atom) | 476 |
| C-H | O=C(O)COc1cc[c]c(C(F)(F)F)c1 + [H] (hydrogen atom) | 482 |
| C-F | O=C(O)COc1cccc([C](F)F)c1 + [F] (fluorine atom) | 499 |

## COc1coc(CO)n1

| bond | radicals formed | bond dissociation enthalpy (kJ/mol) |
| --- | --- | --- |
| C-O | [CH3] (methyl radical) + [O]c1coc(CO)n1 | 246 |
| C-O | [CH2]c1nc(OC)co1 + [OH] (hydroxyl radical) | 327 |
| C-H | COc1coc([CH]O)n1 + [H] (hydrogen atom) | 336 |
| C-H | [CH2]Oc1coc(CO)n1 + [H] (hydrogen atom) | 412 |
| C-O | C[O] (methoxy radical) + OCc1n[c]co1 | 450 |
| O-H | COc1coc(C[O])n1 + [H] (hydrogen atom) | 451 |
| C-C | COc1co[c]n1 + [CH2]O | 453 |
| C-H | COc1[c]oc(CO)n1 + [H] (hydrogen atom) | 513 |

## C=Cc1cc(B(O)O)no1

| bond | radicals formed | bond dissociation enthalpy (kJ/mol) |
| --- | --- | --- |
| C-H | C=[C]c1cc(B(O)O)no1 + [H] (hydrogen atom) | 443 |
| C-H | [CH]=Cc1cc(B(O)O)no1 + [H] (hydrogen atom) | 472 |
| O-H | C=Cc1cc(B([O])O)no1 + [H] (hydrogen atom) | 494 |
| C-H | C=Cc1[c]c(B(O)O)no1 + [H] (hydrogen atom) | 509 |
| C-C | [CH]=C (vinyl radical) + OB(O)c1c[c]on1 | 522 |
| C-B | C=Cc1c[c]no1 + O[B]O | 525 |
| B-O | C=Cc1cc([B]O)no1 + [OH] (hydroxyl radical) | 638 |

## CP(C)C(O)C(O)CO

| bond | radicals formed | bond dissociation enthalpy (kJ/mol) |
| --- | --- | --- |
| C-P | C[P]C + O[CH]C(O)CO | 275 |
| C-P | [CH3] (methyl radical) + C[P]C(O)C(O)CO | 313 |
| C-C | CP(C)[CH]O + O[CH]CO | 336 |
| C-C | CP(C)C(O)[CH]O + [CH2]O | 352 |
| C-H | CP(C)[C](O)C(O)CO + [H] (hydrogen atom) | 375 |
| C-O | CP(C)[CH]C(O)CO + [OH] (hydroxyl radical) | 378 |
| C-H | CP(C)C(O)[C](O)CO + [H] (hydrogen atom) | 392 |
| C-H | CP(C)C(O)C(O)[CH]O + [H] (hydrogen atom) | 395 |
| O-H | CP(C)C([O])C(O)CO + [H] (hydrogen atom) | 400 |
| C-O | [CH2]C(O)C(O)P(C)C + [OH] (hydroxyl radical) | 403 |
| C-O | CP(C)C(O)[CH]CO + [OH] (hydroxyl radical) | 410 |
| C-H | [CH2]P(C)C(O)C(O)CO + [H] (hydrogen atom) | 415 |
| O-H | CP(C)C(O)C(O)C[O] + [H] (hydrogen atom) | 443 |
| O-H | CP(C)C(O)C([O])CO + [H] (hydrogen atom) | 454 |

## C=CC(P(C)C)S(C)=O

| bond | radicals formed | bond dissociation enthalpy (kJ/mol) |
| --- | --- | --- |
| C-S | C=C[CH]P(C)C + C[S]=O | 162 |
| C-S | C=CC([S]=O)P(C)C + [CH3] (methyl radical) | 230 |
| C-P | C=C[CH]S(C)=O + C[P]C | 248 |
| C-P | C=CC([P]C)S(C)=O + [CH3] (methyl radical) | 312 |
| C-H | C=C[C](P(C)C)S(C)=O + [H] (hydrogen atom) | 356 |
| C-C | [CH]=C (vinyl radical) + CP(C)[CH]S(C)=O | 394 |
| C-H | [CH2]P(C)C(C=C)S(C)=O + [H] (hydrogen atom) | 413 |
| C-H | [CH2]S(=O)C(C=C)P(C)C + [H] (hydrogen atom) | 425 |
| C-H | C=[C]C(P(C)C)S(C)=O + [H] (hydrogen atom) | 446 |
| C-H | [CH]=CC(P(C)C)S(C)=O + [H] (hydrogen atom) | 464 |

## C#Cc1ccnc(SC)n1

| bond | radicals formed | bond dissociation enthalpy (kJ/mol) |
| --- | --- | --- |
| C-S | C#Cc1ccnc([S])n1 + [CH3] (methyl radical) | 325 |
| C-S | C#Cc1ccn[c]n1 + C[S] | 364 |
| C-H | C#Cc1ccnc(S[CH2])n1 + [H] (hydrogen atom) | 398 |
| C-H | C#Cc1c[c]nc(SC)n1 + [H] (hydrogen atom) | 447 |
| C-H | C#Cc1[c]cnc(SC)n1 + [H] (hydrogen atom) | 485 |
| C-C | [C]#C + CSc1n[c]ccn1 | 553 |
| C-H | [C]#Cc1ccnc(SC)n1 + [H] (hydrogen atom) | 560 |

## [N-]=[N+]=NCC(F)F

| bond | radicals formed | bond dissociation enthalpy (kJ/mol) |
| --- | --- | --- |
| C-N | [N]=[N+]=[N-] + [CH2]C(F)F | 303 |
| C-C | [CH2]N=[N+]=[N-] + F[CH]F | 357 |
| C-H | [N-]=[N+]=N[CH]C(F)F + [H] (hydrogen atom) | 386 |
| C-H | [N-]=[N+]=NC[C](F)F + [H] (hydrogen atom) | 427 |
| C-F | [N-]=[N+]=NC[CH]F + [F] (fluorine atom) | 503 |